**Deprotonation enthalpies, computed (gas phase, 298.15 K, ±2 kJ/mol)**

CSc1cccc(OCC=O)c1

ion formed: atom; deprotonation enthalpy (kJ/mol)
- CSc1cccc(O[CH-]C=O)c1: C; 1466

CSc1cccc(OCCO)c1

- CSc1cccc(OCC[O-])c1: O; 1512

CSc1cccc(OCNC(C)=O)c1

- CSc1cccc(OC[N-]C(C)=O)c1: N; 1448
- [CH2-]C(=O)NCOc1cccc(SC)c1: C; 1514

Cc1cccc(OCC#N)c1

- Cc1cccc(O[CH-]C#N)c1: C; 1524